**Conformers, computed (gas phase, atoms numbered as in the SMILES, hydrogens last, ±0.4 kJ/mol)**

**CC[C@@H]1C[C@@H](Br)OC1=O**

conformer  shape              energy above the lowest (kJ/mol)
1          C1-C2-C3-C4 -65°   0.00
2          C1-C2-C3-C4 56°    1.68
3          C1-C2-C3-C4 -169°  2.36
4          C1-C2-C3-C4 56°    12.51
5          C1-C2-C3-C4 -72°   13.32

**CC(=O)NCC(=O)OCCc1ccccc1**

conformer  shape                                                                                       energy above the lowest (kJ/mol)
1          C1-C2-N4-C5 -179°; C2-N4-C5-C6 180°; N4-C5-C6-O7 1°; C5-C6-O8-C9 -173°; C6-O8-C9-C10 102°   0.00
2          C1-C2-N4-C5 -179°; C2-N4-C5-C6 -179°; N4-C5-C6-O7 -1°; C5-C6-O8-C9 -179°; C6-O8-C9-C10 81°  0.07
3          C1-C2-N4-C5 -178°; C2-N4-C5-C6 174°; N4-C5-C6-O7 0°; C5-C6-O8-C9 179°; C6-O8-C9-C10 -83°    0.10
4          C1-C2-N4-C5 180°; C2-N4-C5-C6 -176°; N4-C5-C6-O7 1°; C5-C6-O8-C9 -177°; C6-O8-C9-C10 76°    1.24
5          C1-C2-N4-C5 168°; C2-N4-C5-C6 -75°; N4-C5-C6-O7 -12°; C5-C6-O8-C9 -179°; C6-O8-C9-C10 81°   3.37

**CC(=O)NCOc1c(/C(CO)=N/O)oc(/C=N/O)c1NC(=O)CCl**

conformer  shape                                                                                                                                                                                            energy above the lowest (kJ/mol)
1          C1-C2-N4-C5 173°; C2-N4-C5-O6 -98°; N4-C5-O6-C7 171°; C5-O6-C7-C8 -80°; C7-C8-C9-C10 -162°; hydrogen bond O11-H···O13 2.09 Å; hydrogen bond O13-H···O3 2.02 Å; hydrogen bond N20-H···N17 2.22 Å  0.00
2          C1-C2-N4-C5 -170°; C2-N4-C5-O6 94°; N4-C5-O6-C7 147°; C5-O6-C7-C8 77°; C7-C8-C9-C10 168°; hydrogen bond N4-H···O22 2.21 Å; hydrogen bond O11-H···O13 2.11 Å; hydrogen bond N20-H···N17 2.30 Å    3.37
3          C1-C2-N4-C5 16°; C2-N4-C5-O6 76°; N4-C5-O6-C7 153°; C5-O6-C7-C8 78°; C7-C8-C9-C10 172°; hydrogen bond O11-H···O13 2.11 Å                                                                         7.72
4          C1-C2-N4-C5 176°; C2-N4-C5-O6 -77°; N4-C5-O6-C7 158°; C5-O6-C7-C8 101°; C7-C8-C9-C10 3°; hydrogen bond N20-H···O3 1.90 Å                                                                         16.79

**CC(=O)NCOc1c(/C(CO)=N/O)oc(/C=N\O)c1NC(=O)CCl**

conformer  shape                                                                                                                                                                                         energy above the lowest (kJ/mol)
1          C1-C2-N4-C5 172°; C2-N4-C5-O6 -74°; N4-C5-O6-C7 150°; C5-O6-C7-C8 85°; C7-C8-C9-C10 167°; hydrogen bond N20-H···O3 1.86 Å                                                                     0.00
2          C1-C2-N4-C5 179°; C2-N4-C5-O6 95°; N4-C5-O6-C7 57°; C5-O6-C7-C8 -85°; C7-C8-C9-C10 -33°; hydrogen bond O11-H···O13 2.21 Å; hydrogen bond N20-H···O18 1.99 Å                                   7.40
3          C1-C2-N4-C5 -176°; C2-N4-C5-O6 88°; N4-C5-O6-C7 175°; C5-O6-C7-C8 71°; C7-C8-C9-C10 40°; hydrogen bond O11-H···O3 1.82 Å; hydrogen bond O13-H···O11 1.79 Å; hydrogen bond N20-H···O18 1.91 Å  8.09
4          C1-C2-N4-C5 172°; C2-N4-C5-O6 -73°; N4-C5-O6-C7 152°; C5-O6-C7-C8 85°; C7-C8-C9-C10 156°; hydrogen bond O13-H···O11 1.83 Å; hydrogen bond N20-H···O3 1.86 Å                                   12.69
5          C1-C2-N4-C5 171°; C2-N4-C5-O6 -145°; N4-C5-O6-C7 56°; C5-O6-C7-C8 16°; C7-C8-C9-C10 -148°; hydrogen bond O13-H···O3 2.29 Å                                                                    20.87

**CC(=O)NCOc1c(/C(CO)=N\O)oc(/C=N\O)c1NC(=O)CCl**

conformer  shape                                                                                                                                                                                            energy above the lowest (kJ/mol)
1          C1-C2-N4-C5 -165°; C2-N4-C5-O6 109°; N4-C5-O6-C7 -55°; C5-O6-C7-C8 -53°; C7-C8-C9-C10 146°; hydrogen bond N4-H···O22 1.97 Å; hydrogen bond O11-H···O3 1.85 Å                                     0.00
2          C1-C2-N4-C5 174°; C2-N4-C5-O6 -87°; N4-C5-O6-C7 -146°; C5-O6-C7-C8 -71°; C7-C8-C9-C10 -41°; hydrogen bond N4-H···O22 2.21 Å; hydrogen bond O11-H···N12 2.07 Å; hydrogen bond N20-H···O18 1.95 Å  14.64
3          C1-C2-N4-C5 171°; C2-N4-C5-O6 -85°; N4-C5-O6-C7 -154°; C5-O6-C7-C8 98°; C7-C8-C9-C10 0°; hydrogen bond N4-H···O11 2.28 Å                                                                         17.75
4          C1-C2-N4-C5 -172°; C2-N4-C5-O6 76°; N4-C5-O6-C7 -161°; C5-O6-C7-C8 -111°; C7-C8-C9-C10 -6°; hydrogen bond O11-H···N12 1.97 Å; hydrogen bond N20-H···O3 2.07 Å                                    26.54
5          C1-C2-N4-C5 175°; C2-N4-C5-O6 -86°; N4-C5-O6-C7 -70°; C5-O6-C7-C8 79°; C7-C8-C9-C10 48°; hydrogen bond O11-H···N12 2.15 Å                                                                        31.37

**C#CCNC(=O)[C@@H](N)c1ccc(C#N)cc1**

conformer  shape                                                                                        energy above the lowest (kJ/mol)
1          C2-C3-N4-C5 -119°; C3-N4-C5-O6 -2°; N4-C5-C7-N8 -24°; C5-C7-N8-H22 -72°; C5-C7-C9-C10 -101°  0.00
2          C2-C3-N4-C5 167°; C3-N4-C5-O6 3°; N4-C5-C7-N8 -23°; C5-C7-N8-H22 -72°; C5-C7-C9-C10 78°      0.26
3          C2-C3-N4-C5 118°; C3-N4-C5-O6 7°; N4-C5-C7-N8 -22°; C5-C7-N8-H22 -72°; C5-C7-C9-C10 81°      0.33
4          C2-C3-N4-C5 109°; C3-N4-C5-O6 9°; N4-C5-C7-N8 -23°; C5-C7-N8-H22 -71°; C5-C7-C9-C10 79°      0.37
5          C2-C3-N4-C5 -175°; C3-N4-C5-O6 -2°; N4-C5-C7-N8 -147°; C5-C7-N8-H22 -37°; C5-C7-C9-C10 94°   3.53